**Geometry (computed, gas phase, Å, at the energy minimum)**

O=C(CCF)OC(=O)CCCl, C6H8ClFO3:

19
C6H8ClFO3
O -1.621 -1.149 -0.559
C -0.938 -1.038 0.417
C -0.413 -2.167 1.260
C 1.082 -2.065 1.457
F 1.694 -2.025 0.211
O -0.557 0.165 0.939
C -0.689 1.330 0.178
O -1.035 2.323 0.733
C -0.286 1.236 -1.272
C 0.296 2.545 -1.755
Cl 1.893 2.838 -1.013
H -0.901 -2.124 2.236
H -0.683 -3.098 0.770
H 1.354 -1.156 1.987
H 1.464 -2.934 1.989
H -1.185 0.999 -1.842
H 0.415 0.417 -1.420
H -0.337 3.382 -1.485
H 0.448 2.522 -2.829

Rotational constants (GHz): 1.386, 0.546, 0.464

O=C(CCF)OC(=O)C[N+](=O)[O-], C5H6FNO5:

18
C5H6FNO5
O 0.983 0.364 0.669
C -0.165 0.544 0.380
C -0.713 1.700 -0.392
C 0.373 2.695 -0.731
F -0.202 3.743 -1.428
O -1.181 -0.300 0.758
C -0.950 -1.593 1.152
O -1.783 -2.153 1.794
C 0.340 -2.293 0.774
N 0.780 -2.100 -0.640
O 1.912 -2.456 -0.897
O -0.028 -1.646 -1.437
H -1.175 1.305 -1.298
H -1.505 2.168 0.192
H 1.140 2.248 -1.359
H 0.838 3.098 0.166
H 1.162 -1.967 1.401
H 0.172 -3.359 0.894

Rotational constants (GHz): 1.476, 0.561, 0.459

O=C(CCO)OC(=O)C[C@@H]1CO1, C7H10O5:

22
C7H10O5
O -1.188 0.241 1.061
C -0.373 1.077 0.762
C -0.555 2.561 0.883
C -1.973 2.919 1.295
O -2.295 2.428 2.578
O 0.850 0.758 0.276
C 1.118 -0.628 0.163
O 1.818 -1.154 0.965
C 0.528 -1.237 -1.070
C 0.808 -2.708 -1.161
C 1.965 -3.208 -1.893
O 0.652 -3.267 -2.463
H -0.288 3.020 -0.069
H 0.159 2.921 1.625
H -2.069 4.001 1.344
H -2.679 2.551 0.546
H -2.308 1.469 2.511
H -0.545 -1.042 -1.063
H 0.944 -0.720 -1.937
H 0.407 -3.317 -0.359
H 2.634 -2.500 -2.367
H 2.392 -4.165 -1.628

Rotational constants (GHz): 2.633, 0.366, 0.353

O=C(CCO)OC(=O)CCO, C6H10O5:

21
C6H10O5
O 0.610 -1.709 0.552
C 0.345 -1.079 -0.427
C 0.566 -1.509 -1.846
C 1.199 -2.887 -1.916
O 0.365 -3.882 -1.361
O -0.293 0.147 -0.383
C -0.126 0.965 0.719
O 0.862 0.956 1.391
C -1.299 1.883 0.880
C -1.101 2.839 2.044
O 0.004 3.694 1.843
H -0.399 -1.500 -2.354
H 1.191 -0.758 -2.332
H 1.354 -3.159 -2.958
H 2.172 -2.872 -1.421
H 0.348 -3.731 -0.412
H -1.427 2.432 -0.053
H -2.192 1.270 1.015
H -0.995 2.273 2.972
H -1.976 3.479 2.136
H 0.792 3.148 1.911

Rotational constants (GHz): 3.890, 0.415, 0.409

O=C(CCc1ccccc1)OC(=O)CC1CCC1, C15H18O3:

36
C15H18O3
O 1.591 2.309 -0.044
C 1.259 1.814 -1.086
C 0.096 2.266 -1.929
C -1.056 2.765 -1.058
C -1.619 1.666 -0.195
C -1.381 1.639 1.178
C -1.866 0.597 1.963
C -2.588 -0.438 1.381
C -2.830 -0.422 0.011
C -2.349 0.623 -0.769
O 1.925 0.792 -1.684
C 2.927 0.094 -0.979
O 3.949 -0.121 -1.548
C 2.532 -0.431 0.372
C 1.181 -1.127 0.362
C 0.988 -2.364 -0.544
C 0.145 -2.995 0.586
C 0.820 -2.016 1.572
H 0.463 3.066 -2.575
H -0.216 1.445 -2.571
H -1.835 3.163 -1.710
H -0.701 3.581 -0.430
H -0.803 2.434 1.629
H -1.674 0.593 3.027
H -2.962 -1.250 1.989
H -3.396 -1.221 -0.449
H -2.546 0.631 -1.834
H 3.318 -1.127 0.662
H 2.525 0.402 1.074
H 0.375 -0.412 0.189
H 1.931 -2.896 -0.678
H 0.521 -2.214 -1.516
H -0.911 -2.760 0.465
H 0.259 -4.060 0.770
H 1.716 -2.455 2.011
H 0.211 -1.573 2.357

Rotational constants (GHz): 0.533, 0.405, 0.278

O=C(CCc1ccccc1)OC(=O)C[C@@H]1CO1, C13H14O4:

31
C13H14O4
O 2.244 0.090 1.366
C 1.158 0.411 1.760
C 0.269 -0.415 2.648
C -1.182 -0.514 2.168
C -1.295 -1.163 0.814
C -1.625 -0.414 -0.312
C -1.689 -1.010 -1.569
C -1.426 -2.367 -1.711
C -1.101 -3.127 -0.590
C -1.036 -2.528 0.661
O 0.586 1.626 1.511
C 1.249 2.616 0.769
O 1.184 3.732 1.175
C 1.909 2.207 -0.522
C 1.066 1.287 -1.356
C 0.956 1.482 -2.798
O -0.104 1.883 -1.924
H 0.295 0.049 3.637
H 0.728 -1.398 2.722
H -1.736 -1.096 2.906
H -1.623 0.481 2.140
H -1.817 0.646 -0.215
H -1.936 -0.406 -2.431
H -1.475 -2.833 -2.685
H -0.901 -4.184 -0.692
H -0.784 -3.125 1.529
H 2.851 1.717 -0.279
H 2.108 3.132 -1.058
H 0.904 0.288 -0.969
H 0.727 0.634 -3.430
H 1.494 2.298 -3.265

Rotational constants (GHz): 0.662, 0.408, 0.299